Bond lengths and angles of COC(F)(F)[C@]1(C)N[C@@H](CCO)C[C@H]1NO (computed, gas phase, atoms numbered as in the SMILES, hydrogens last)

| bond | length (Å) |
| --- | --- |
| C1-O2 | 1.431 |
| O2-C3 | 1.343 |
| C3-F4 | 1.362 |
| C3-F5 | 1.376 |
| C3-C6 | 1.527 |
| C6-C7 | 1.523 |
| C6-N8 | 1.472 |
| N8-C9 | 1.477 |
| C9-C10 | 1.516 |
| C10-C11 | 1.522 |
| C11-O12 | 1.415 |
| C9-C13 | 1.522 |
| C13-C14 | 1.520 |
| C14-N15 | 1.457 |
| N15-O16 | 1.442 |
| C14-C6 | 1.562 |
| C1-H17 | 1.087 |
| C1-H18 | 1.083 |
| C1-H19 | 1.087 |
| C7-H20 | 1.088 |
| C7-H21 | 1.088 |
| C7-H22 | 1.088 |
| N8-H23 | 1.015 |
| C9-H24 | 1.095 |
| C10-H25 | 1.094 |
| C10-H26 | 1.093 |
| C11-H27 | 1.089 |
| C11-H28 | 1.096 |
| O12-H29 | 0.966 |
| C13-H30 | 1.088 |
| C13-H31 | 1.094 |
| C14-H32 | 1.094 |
| N15-H33 | 1.016 |
| O16-H34 | 0.959 |

| angle | value (degrees) |
| --- | --- |
| C1-O2-C3 | 115.3 |
| O2-C3-F4 | 110.9 |
| O2-C3-F5 | 110.4 |
| O2-C3-C6 | 111.6 |
| F4-C3-F5 | 104.2 |
| F4-C3-C6 | 110.6 |
| F5-C3-C6 | 108.8 |
| C3-C6-C7 | 109.4 |
| C3-C6-N8 | 108.4 |
| C3-C6-C14 | 109.2 |
| C7-C6-N8 | 110.0 |
| C7-C6-C14 | 114.0 |
| N8-C6-C14 | 105.7 |
| C6-N8-C9 | 107.8 |